# Computed geometry and vibrations (isolated molecules, Å, at the energy minimum)

## CO[C@@H]1CCC[C@H]2CC[C@H](N)[C@@H]21, C10H19NO

31
CO[C@@H]1CCC[C@H]2CC[C@H](N)[C@@H]21 C10H19NO
H -0.7745 -3.4768 -0.9195
H 2.6646 -0.0711 -0.5333
H 0.7497 2.2448 -1.0819
H -2.0037 2.3151 2.0571
H 1.8285 -2.2748 -1.2993
H -1.1182 -2.1186 1.4085
H -2.7778 -2.1014 -0.2884
H 2.1599 0.5001 -2.1190
C 0.6125 -0.5062 -0.9884
C -0.8869 -1.7514 0.4010
H -2.4653 -0.5101 -0.0139
H -2.8008 2.6703 0.5086
C 0.1246 -0.6077 0.4553
C 1.0169 1.6373 0.9613
H -0.1928 -0.0635 -1.5765
O -1.3416 1.2851 0.3852
C -0.0992 -2.7927 -0.4076
H -0.4895 0.6152 2.1265
H 2.4002 2.4002 -0.5028
H 0.8059 2.6234 1.3769
H 0.5246 -3.3848 0.2636
H -1.1838 3.3125 0.8360
C -1.8467 2.4572 0.9830
C 1.8353 0.3894 -1.0823
H 1.7981 1.1997 1.5888
H 0.9645 -0.9879 1.0531
N -2.0771 -1.3768 -0.3599
C -0.2189 0.7381 1.0681
H 0.4913 -2.1437 -2.4292
C 1.5186 1.7579 -0.4773
C 0.7819 -1.9787 -1.3936

Harmonic vibrations (cm^-1): 59, 85, 112, 148, 182, 226, 258, 282, 310, 322, 351, 378, 397, 431, 471, 570, 630, 716, 731, 763, 814, 847, 854, 875, 890, 908, 924, 975, 990, 1003, 1031, 1066, 1080, 1084, 1101, 1133, 1134, 1142, 1179, 1183, 1197, 1221, 1233, 1236, 1262, 1272, 1290, 1314, 1326, 1328, 1342, 1359, 1369, 1374, 1388, 1395, 1403, 1410, 1426, 1476, 1484, 1487, 1490, 1499, 1507, 1508, 1522, 1643, 2963, 2974, 2988, 2999, 3003, 3034, 3035, 3039, 3054, 3060, 3063, 3073, 3080, 3085, 3094, 3113, 3132, 3509, 3605
Zero-point energy: 179.1 kcal/mol
Entropy at 298.15 K (vibrations below 60 cm^-1 counted as 60): 439.8 J/(mol K)
Rotational constants (GHz): 1.313, 0.874, 0.610

## CO[C@@H]1CCC[C@H]2CC[C@H](N)[C@H]21, C10H19NO

31
CO[C@@H]1CCC[C@H]2CC[C@H](N)[C@H]21 C10H19NO
H 3.4239 -0.3693 0.5318
O -0.1063 1.5984 -1.6467
C 0.3767 0.8355 -0.5498
C 2.3409 -0.2434 0.5574
C -1.8060 -0.2612 1.3628
H -0.7638 -1.8926 2.4117
H 0.1461 1.3770 0.3809
N -2.6106 -1.4665 -0.6077
H 0.1327 -0.3905 2.3507
H -1.7641 0.7697 1.7144
C -0.3822 -0.4835 -0.5743
C 0.1772 2.9739 -1.5440
C 1.6527 -1.6030 0.5238
H 2.1107 0.1116 -1.5616
H -2.2387 0.6412 -0.5830
H -0.2861 -2.4564 0.2009
C -0.5360 -1.0361 1.7793
C -1.8454 -0.2933 -0.1731
H 2.1102 0.2752 1.4922
C 0.1334 -1.4868 0.4685
H -2.7139 -0.7016 1.7744
H 1.9456 -2.2040 1.3877
H 1.2500 3.1792 -1.5711
H -0.2971 -0.8800 -1.5905
C 1.8805 0.6129 -0.6172
H -3.5713 -1.3825 -0.3004
H 2.4044 1.5696 -0.6187
H -2.6337 -1.5053 -1.6192
H 1.9986 -2.1405 -0.3637
H -0.2921 3.4600 -2.3951
H -0.2361 3.3923 -0.6203

Harmonic vibrations (cm^-1): 59, 73, 90, 148, 170, 204, 232, 277, 289, 319, 364, 384, 403, 467, 489, 527, 587, 623, 740, 789, 830, 861, 867, 887, 888, 922, 934, 974, 1002, 1026, 1042, 1059, 1071, 1081, 1101, 1116, 1141, 1155, 1176, 1184, 1202, 1206, 1228, 1247, 1255, 1277, 1283, 1303, 1317, 1334, 1340, 1360, 1372, 1375, 1389, 1392, 1397, 1401, 1427, 1480, 1486, 1489, 1495, 1502, 1504, 1514, 1519, 1654, 2954, 2996, 3020, 3020, 3026, 3029, 3039, 3047, 3057, 3059, 3065, 3071, 3079, 3086, 3090, 3109, 3132, 3491, 3576
Zero-point energy: 179.0 kcal/mol
Entropy at 298.15 K (vibrations below 60 cm^-1 counted as 60): 445.9 J/(mol K)
Rotational constants (GHz): 1.127, 0.898, 0.606

## CO[C@@]12[C@@H](CCC[C@@H]1N)CCN[C@H]2C(F)(F)F, C11H19F3N2O

36
CO[C@@]12[C@@H](CCC[C@@H]1N)CCN[C@H]2C(F)(F)F C11H19F3N2O
C 0.6485 1.8534 -0.6885
C -0.2563 -0.4300 -0.0108
C 0.5147 -0.6781 1.3086
H 0.5779 1.2802 -2.7572
H 2.3616 -0.4111 0.4496
N 1.6238 -0.1770 -1.6199
H 2.3798 -0.5162 2.0836
C 1.2789 1.2141 -1.9106
H 0.4827 1.9599 2.2013
H 1.3810 1.8999 0.1138
H -2.2649 -1.2914 -1.7036
O -1.4498 -1.1831 0.2223
C 0.4400 -0.9614 -1.2921
H -1.0199 1.8657 3.1055
H 0.3354 2.8705 -0.9338
H -0.3079 -0.9022 -2.0974
H 0.3552 -0.2029 3.3833
H -3.2718 -1.7790 -0.3400
C -0.5797 1.0580 -0.2449
C -0.2370 -0.0428 2.4791
F -0.1986 -3.2413 -1.1063
H 0.4969 -1.7636 1.4487
C -1.2695 1.6662 0.9762
H 2.1930 1.7343 -2.1928
H -1.4243 2.7325 0.7964
H -2.9826 -0.0600 -0.6415
C -0.4763 1.4447 2.2587
H -2.2579 1.2151 1.0930
C 0.8412 -2.4292 -1.2768
H 2.0698 -0.5867 -2.4304
H -1.2798 1.0939 -1.0879
H -1.1871 -0.5587 2.6161
C -2.5333 -1.0544 -0.6721
N 1.8745 -0.1374 1.2934
F 1.7536 -2.7341 -0.3530
F 1.3881 -2.7479 -2.4700

Harmonic vibrations (cm^-1): 49, 77, 113, 145, 164, 165, 204, 210, 223, 257, 268, 294, 304, 313, 324, 346, 362, 391, 406, 454, 469, 498, 521, 544, 563, 582, 621, 679, 707, 739, 834, 842, 859, 865, 900, 912, 932, 938, 960, 1010, 1026, 1041, 1066, 1071, 1082, 1104, 1126, 1136, 1141, 1165, 1169, 1179, 1194, 1202, 1219, 1231, 1241, 1252, 1279, 1300, 1306, 1317, 1343, 1354, 1363, 1374, 1381, 1388, 1401, 1406, 1414, 1424, 1447, 1482, 1485, 1489, 1492, 1502, 1507, 1509, 1513, 1517, 1650, 2940, 2960, 2999, 3010, 3020, 3029, 3038, 3046, 3051, 3069, 3080, 3088, 3092, 3103, 3128, 3134, 3493, 3530, 3585
Zero-point energy: 194.0 kcal/mol
Entropy at 298.15 K (vibrations below 60 cm^-1 counted as 60): 509.1 J/(mol K)
Rotational constants (GHz): 0.715, 0.418, 0.388

## CO[C@@]12[C@H](CCC[C@@H]1N)CCN[C@@H]2C(F)(F)F, C11H19F3N2O

36
CO[C@@]12[C@H](CCC[C@@H]1N)CCN[C@@H]2C(F)(F)F C11H19F3N2O
H -2.0019 0.9081 -2.5068
F -2.3578 -1.8935 -1.4211
H 0.9436 -1.8208 2.0784
H -0.0108 3.0960 0.3929
C -2.2095 -0.3394 1.2428
F -0.4368 -2.4501 -2.2232
H -1.3919 2.1113 0.8481
H 2.5309 -2.1152 1.3895
C -1.0164 2.1709 -1.2596
C -0.6532 -0.2059 -1.4875
F -1.7380 -1.1531 -3.3382
H -1.9997 0.4245 1.9944
H 1.3016 1.9363 2.1251
C 1.6907 -1.4160 1.3972
H -2.8272 -1.1105 1.6968
C -0.5359 2.1629 0.1773
H 2.5076 -0.1293 2.9170
H 2.9566 0.3303 1.2828
H -2.7389 0.1075 0.4058
N 2.0997 -1.0471 -1.0013
C -0.1016 -0.3776 -0.0485
H -1.7662 2.9446 -1.4182
C 1.0801 -1.3868 -0.0037
H 3.0041 -1.3732 -0.6880
C -1.3071 -1.4383 -2.0911
O -1.0228 -0.9999 0.8341
H 0.1853 0.6348 2.5160
H 1.2830 1.1763 -0.2614
C 0.9745 0.9388 1.8239
H -0.1634 2.3854 -1.9220
H 0.6501 -2.3726 -0.1835
N -1.6247 0.8812 -1.5687
C 2.1339 -0.0464 1.8957
H 0.2219 -0.0108 -2.1251
C 0.4282 1.0016 0.4032
H 1.9122 -1.5238 -1.8731

Harmonic vibrations (cm^-1): 51, 81, 125, 154, 157, 172, 186, 206, 212, 234, 240, 268, 287, 300, 315, 341, 360, 394, 398, 438, 445, 496, 525, 533, 561, 578, 628, 671, 698, 765, 825, 847, 860, 875, 882, 897, 918, 946, 966, 1001, 1020, 1045, 1057, 1078, 1091, 1115, 1120, 1146, 1150, 1165, 1176, 1184, 1187, 1193, 1206, 1228, 1235, 1258, 1272, 1288, 1303, 1320, 1339, 1346, 1370, 1375, 1390, 1391, 1395, 1407, 1414, 1419, 1428, 1478, 1484, 1491, 1496, 1503, 1507, 1510, 1515, 1534, 1665, 2942, 2971, 3007, 3024, 3028, 3031, 3036, 3046, 3064, 3072, 3081, 3088, 3104, 3105, 3113, 3148, 3509, 3535, 3589
Zero-point energy: 193.9 kcal/mol
Entropy at 298.15 K (vibrations below 60 cm^-1 counted as 60): 512.9 J/(mol K)
Rotational constants (GHz): 0.693, 0.436, 0.366

## COCCO/C=C/CO, C6H12O3

21
COCCO/C=C/CO C6H12O3
O -3.9448 2.1197 0.1225
C -1.5766 1.6260 -0.0344
C 2.9347 -2.8261 0.9194
H -1.0252 1.6447 -2.0746
H 3.8532 -2.3257 0.5988
H -4.0496 1.3058 -0.3744
C -0.8576 1.2297 -1.0894
H 2.4556 -0.7130 -0.5289
H -0.4217 -0.8482 0.4909
H 1.2879 -1.9884 -0.9209
H 3.0956 -3.2842 1.8903
C 1.5844 -1.2625 -0.1557
H -2.6407 3.0508 -1.2059
H 2.6855 -3.6028 0.1904
H -1.4198 1.2129 0.9522
H 0.7455 0.4379 0.8553
O 0.1413 0.3207 -1.1199
C -2.6576 2.6431 -0.1905
H -2.5163 3.4714 0.5014
O 1.8778 -1.9052 1.0600
C 0.4486 -0.3067 0.1135

Harmonic vibrations (cm^-1): 48, 67, 90, 108, 124, 159, 218, 232, 289, 321, 345, 393, 460, 499, 666, 821, 855, 933, 972, 990, 1035, 1050, 1112, 1144, 1164, 1182, 1193, 1202, 1242, 1243, 1256, 1306, 1308, 1347, 1366, 1384, 1430, 1454, 1486, 1501, 1514, 1518, 1526, 1537, 1703, 2994, 3000, 3015, 3031, 3033, 3056, 3086, 3097, 3145, 3189, 3198, 3836
Zero-point energy: 113.6 kcal/mol
Entropy at 298.15 K (vibrations below 60 cm^-1 counted as 60): 434.6 J/(mol K)
Rotational constants (GHz): 5.533, 0.470, 0.447

## COCCO/C=C\CO, C6H12O3

21
COCCO/C=C\CO C6H12O3
O 1.7292 0.6948 -1.7691
O -0.8222 -0.5517 -1.0728
H -0.6504 -2.0428 1.9412
H 2.5964 -0.2458 -0.1325
H 0.8824 0.2491 -1.6388
H -1.8574 -2.1079 -0.1897
O 0.6447 -0.5664 1.4261
H -1.4087 -0.4715 1.6551
C -0.8862 -1.6016 -0.1294
H -2.8630 -0.2433 -1.1999
C 2.3508 0.7550 -0.4914
C 0.6449 0.8000 1.3201
H -1.8036 1.0369 -1.8353
H -0.1076 -2.3051 -0.4188
H 1.4354 2.5306 0.5096
C -0.6367 -1.1603 1.3010
C 1.4711 1.4499 0.5035
C -1.9379 0.3151 -1.0355
H -0.0547 1.3093 1.9770
H 3.2792 1.3033 -0.6327
H -2.0055 0.8525 -0.0874

Harmonic vibrations (cm^-1): 68, 76, 81, 119, 126, 206, 253, 256, 303, 391, 430, 529, 593, 624, 648, 785, 849, 893, 938, 949, 988, 1016, 1059, 1103, 1113, 1161, 1183, 1185, 1233, 1243, 1274, 1324, 1330, 1370, 1396, 1419, 1436, 1461, 1479, 1491, 1497, 1509, 1517, 1520, 1708, 2998, 3011, 3030, 3049, 3076, 3092, 3112, 3113, 3129, 3148, 3195, 3724
Zero-point energy: 114.1 kcal/mol
Entropy at 298.15 K (vibrations below 60 cm^-1 counted as 60): 418.9 J/(mol K)
Rotational constants (GHz): 2.004, 1.323, 1.012